**Geometry (calculated, gas phase, Å, at the energy minimum)**

**CC(C)/C=C/C(=O)OCc1ccc(F)cc1, C13H15FO2**

31
CC(C)/C=C/C(=O)OCc1ccc(F)cc1
C -2.5782 -0.5699 -0.8965
H 1.6348 1.9654 -0.6909
O -0.8329 1.3936 -0.4925
H -2.7668 1.1184 1.2224
F -3.6704 -1.8732 4.4429
H -3.5305 -3.5937 2.5296
H 3.6787 2.7021 -2.2382
C 4.2133 1.1342 -0.0126
H 4.0523 2.1785 0.2596
C -2.8879 -0.9053 0.5320
H 3.5854 -0.2663 -1.5147
H -3.2631 0.5276 3.6005
O -1.1711 -0.7281 -1.1762
C 1.0188 0.0412 -1.1735
H 3.9166 0.5150 0.8324
C -0.4001 0.3429 -0.9011
H -3.0577 -3.0100 0.1527
C -3.2120 -0.2292 2.8322
H 1.2571 -0.9622 -1.4986
H 5.2797 0.9928 -0.1869
C -3.0988 -2.2323 0.9040
H 3.3276 1.3823 -3.3556
H -3.0656 -1.2674 -1.5721
H -2.8736 0.4479 -1.1372
C 1.9543 0.9796 -1.0179
C 3.4151 0.7842 -1.2669
C -2.9457 0.0909 1.5057
C -3.4128 -1.5566 3.1631
C -3.3620 -2.5717 2.2250
H 4.9316 1.5221 -2.6247
C 3.8640 1.6472 -2.4458

Rotational constants (GHz): 1.087, 0.190, 0.177

**CC(C)/C=C\C(=O)OCc1ccc(F)cc1, C13H15FO2**

31
CC(C)/C=C\C(=O)OCc1ccc(F)cc1
C 3.1183 1.1823 -2.9884
C -3.9200 -0.7833 -0.3008
C 2.2535 1.9647 -2.2456
C -3.5530 0.1721 1.9972
H -2.5823 -2.4997 1.2048
H 1.7584 2.8046 -2.7094
F 3.3237 1.4908 -4.2795
H -4.5323 0.0733 -0.5806
H 3.3545 -0.2465 1.5443
H -4.1933 1.0157 1.7405
C -2.0376 -1.5647 1.0993
C 3.7830 0.0946 -2.4512
H -2.2386 0.3994 0.3318
C 2.4593 0.1799 1.1004
C 2.0450 1.6379 -0.9106
H 4.4527 -0.4842 -3.0691
H 1.3597 2.2206 -0.3119
H -3.4489 -1.1731 -1.2024
H 2.1329 1.0407 1.6787
H -2.8093 0.5092 2.7168
O -0.1334 0.7108 1.1725
C 2.6969 0.5487 -0.3340
C 3.5645 -0.2145 -1.1145
O 1.4729 -0.8664 1.2194
C -2.8795 -0.3787 0.7394
H 4.0754 -1.0603 -0.6737
C -0.7154 -1.6167 1.3049
H -4.1736 -0.5905 2.4713
H -4.5831 -1.5546 0.0955
C 0.1883 -0.4537 1.2198
H -0.2386 -2.5584 1.5350

Rotational constants (GHz): 0.931, 0.233, 0.208

**CC(C)COC(=O)/C=C/C1CCC1, C11H18O2**

31
CC(C)COC(=O)/C=C/C1CCC1
C 0.1341 -0.1080 -1.8910
O -1.6858 0.2571 0.2968
C 0.2948 -0.6577 -0.6843
H -1.0091 -1.7615 3.2708
H -0.7401 0.5168 -2.0512
H 1.1507 0.8035 -5.9500
H 1.2395 0.3229 3.0985
C 1.6054 0.9856 -3.7390
C -1.1988 -0.8929 2.6407
C 0.5235 0.4159 3.9130
H 0.4909 -1.7641 -4.6543
H -1.7340 1.4377 5.1022
H 1.1397 -1.2906 -0.4495
H 0.6940 -0.4081 4.6089
O -0.3219 -1.0620 1.5149
H -1.0612 1.2188 2.7070
C -1.9071 0.5186 4.5441
H -1.8071 -0.3164 5.2406
H 2.5801 1.3538 -3.4278
H 2.4086 -0.2815 -5.3319
H 1.8865 -0.9435 -2.7593
C 1.0612 -0.2843 -3.0320
C -0.9096 0.3891 3.4005
C 0.4724 -0.7064 -4.4038
H -2.9332 0.5341 4.1779
H -0.5453 -0.3308 -4.5101
H -2.2298 -0.9104 2.2919
C 1.4848 0.2386 -5.0837
C -0.6880 -0.4164 0.3912
H 0.8784 1.7955 -3.6732
H 0.7262 1.3465 4.4418

Rotational constants (GHz): 2.557, 0.246, 0.240

**CC(C)COC(=O)/C=C/c1ccc(C#N)cc1, C14H15NO2**

32
CC(C)COC(=O)/C=C/c1ccc(C#N)cc1
H -2.0660 -4.5065 -0.3461
H 0.4260 -0.2469 1.2544
H 0.8003 -2.8983 -2.1812
C -1.3528 -4.2741 -2.9943
N 1.4887 6.6121 4.4045
O 0.2235 -2.0672 -0.3807
H 0.6063 3.2546 4.2636
C 1.2885 3.7768 0.5020
H -3.3199 -3.5791 -1.1689
H -1.0643 -5.2472 -2.5918
C 0.5280 0.1428 0.2522
C -2.3006 -3.5353 -0.7867
H -2.2649 -2.7885 0.0047
H 1.7587 5.8080 1.0234
C -1.3193 -3.2106 -1.9043
C 1.3625 5.7342 3.6593
H -0.6740 -4.0295 -3.8109
C 0.7995 3.3916 3.2098
O 0.5053 -0.5558 -2.0313
H -2.3564 -4.3706 -3.4060
H -1.5798 -2.2465 -2.3466
C 1.4485 4.8373 1.3810
C 1.2044 4.6453 2.7401
C 0.4217 -0.8275 -0.8582
C 0.8928 2.5153 0.9562
C 0.0986 -3.1012 -1.3746
C 0.7543 1.4338 -0.0187
H 0.8575 1.7057 -1.0634
H 1.4762 3.9227 -0.5529
C 0.6464 2.3407 2.3239
H 0.3857 -4.0156 -0.8570
H 0.3247 1.3798 2.6986

Rotational constants (GHz): 1.928, 0.131, 0.127

**CC(C)COC(=O)/C=C/c1ccncc1, C12H15NO2**

30
CC(C)COC(=O)/C=C/c1ccncc1
C -0.2470 0.8254 2.8124
H 1.6740 -1.4116 -1.0839
O 1.0517 -0.9232 1.2848
C 2.0988 -1.2607 -5.0911
C 0.6259 0.3339 -0.7015
H 2.3497 -2.2800 -3.2179
H 0.1521 1.2446 -1.0374
O -0.1028 1.0113 1.3925
H -1.2134 -1.0569 2.6920
H -2.6794 0.6112 1.5327
H -3.5478 -0.2069 2.8330
H 0.6846 0.4290 3.2117
H 0.7473 1.6334 -5.6265
N 1.6679 -0.1991 -5.7732
H -2.9460 1.4333 3.0711
C 1.3713 -0.3771 -2.9765
H -1.6379 0.6962 5.1569
C 1.9776 -1.3935 -3.7128
C 1.0896 0.7759 -5.0619
C 0.9186 0.7371 -3.6873
H 0.4431 1.5682 -3.1868
H -2.2852 -0.9275 4.9426
C -2.7224 0.4685 2.6111
C -1.4121 -0.0866 3.1517
H -0.5416 -0.6850 5.0510
H 2.5645 -2.0444 -5.6740
C 1.2387 -0.5227 -1.5265
H -0.4191 1.8274 3.2031
C -1.4687 -0.2631 4.6636
C 0.5681 0.0430 0.7469

Rotational constants (GHz): 2.059, 0.191, 0.183